Calculated positions (Å) and forces (kcal/mol/Å, ±0.2), a distorted molecule. Atoms in the order of the SMILES, hydrogens last

# S=CCOc1ccccc1

Energy above the relaxed shape: 22.4 kcal/mol

atom x y z Fx Fy Fz
S1 -2.688 -1.931 -2.260 6.8 2.7 -2.8
C2 -1.565 -0.770 -2.198 -27.0 21.0 28.8
C3 -1.782 0.549 -1.430 -27.1 -11.6 -2.7
O4 -0.627 1.245 -1.124 61.0 -30.4 62.7
C5 0.151 0.607 -0.047 -16.5 11.4 -20.7
C6 -0.284 -0.526 0.644 135.5 89.6 26.1
C7 0.534 -0.985 1.687 15.1 6.1 -6.7
C8 1.780 -0.366 1.974 -15.4 -30.6 11.1
C9 2.218 0.728 1.207 -14.2 -57.3 55.7
C10 1.393 1.185 0.283 -51.8 40.9 -82.6
H11 -0.621 -0.812 -2.678 19.5 -6.2 -14.1
H12 -2.253 1.266 -2.084 -15.4 -3.1 -11.5
H13 -2.480 0.394 -0.562 16.7 0.7 -14.6
H14 -1.105 -0.958 0.432 -129.1 -70.5 -30.8
H15 0.139 -1.880 2.170 14.3 7.3 7.9
H16 2.402 -0.793 2.777 -7.8 8.1 -11.4
H17 3.125 1.186 1.411 35.0 16.7 5.8
H18 1.684 2.015 -0.341 0.5 5.3 -0.1